**Computed deprotonation enthalpies of CS(=O)CC(=O)N=CC(F)(F)F (gas phase, 298.15 K, machine-learned potential, ±2 kJ/mol)**

ion formed: atom | deprotonation enthalpy (kJ/mol)
- CS(=O)[CH-]C(=O)N=CC(F)(F)F: C | 1394.9